Computed geometry (gas phase, Å, at the energy minimum)

35
C10H19N3O3
H 3.419 -1.160 -1.347
H -1.188 1.348 1.590
N 2.044 0.384 -1.805
H -2.856 1.524 1.005
O -1.288 -2.688 -1.329
H 1.230 2.312 -1.615
H -0.683 -1.178 2.606
H -2.470 0.046 3.251
H 2.340 2.249 0.884
H 4.172 0.337 -1.911
C -2.472 -0.273 2.211
C -2.062 0.809 1.224
H 4.431 0.568 0.474
H -3.350 0.503 -1.076
H -3.461 -0.654 1.963
H 0.028 -1.215 0.530
H 3.362 2.541 -0.536
O 0.462 1.076 -0.173
H 2.030 0.582 -2.791
C -1.467 -2.545 -0.146
C -1.679 0.002 -0.019
C -1.058 -1.282 0.601
C -0.677 0.708 -0.922
H -1.147 1.602 -1.355
H -2.696 -0.928 -1.534
C 3.412 0.480 0.104
N -1.483 -1.350 2.012
O -2.017 -3.479 0.625
H 2.851 -0.163 0.782
C 3.351 -0.074 -1.315
C 1.558 1.475 -0.990
N -2.905 -0.340 -0.735
C 2.701 1.822 -0.048
H -0.396 0.028 -1.732
H -2.038 -3.068 1.517

Structure: N[C@@]1(CO[C@H]2CCCN2)CCN[C@H]1C(=O)O

38
C12H19BN2O4
C -1.567 -0.810 -2.086
H 2.932 1.093 -1.515
C 3.195 2.372 2.113
O -4.232 -0.612 -1.081
H -2.355 -2.763 -2.638
H -0.344 0.354 1.835
C -2.515 -2.018 -1.856
C -0.727 -2.056 -0.221
O 1.659 1.111 4.223
C -0.778 -0.630 -0.778
H -2.415 -0.057 0.301
H -0.436 -2.071 0.827
C 2.996 1.467 -0.503
H 4.591 2.827 -0.936
H 0.012 -2.628 -0.788
H -2.825 -2.231 0.264
H -2.119 0.092 -2.350
C 2.158 0.965 0.488
N -3.946 -1.739 -1.938
H 0.525 0.969 -1.415
H 3.270 2.722 3.134
H 4.783 3.632 1.400
C 4.045 2.886 1.140
C 3.937 2.436 -0.170
C -2.127 -2.599 -0.489
B 1.223 0.940 2.935
O -0.020 0.439 2.751
H -4.972 -0.934 -0.562
H -2.179 -3.685 -0.475
C 0.601 -0.049 -1.016
H -4.137 -1.371 -2.865
H 1.152 -0.662 -1.735
N -1.450 0.238 0.200
O 1.257 -0.031 0.236
H -0.881 -1.037 -2.905
C 2.220 1.415 1.811
H 0.976 0.845 4.843
H -1.505 1.179 -0.178

Structure: N[C@@]1(COc2ccccc2B(O)O)CC[C@@H](NO)C1

38
C12H19BN2O4
C -1.510 2.492 -1.006
O 1.274 -3.240 -0.144
H -0.942 0.357 3.665
H 3.121 -0.273 1.327
H -1.728 0.565 2.254
H -2.066 4.308 -1.990
C -1.847 3.257 -2.114
B -1.007 -1.008 -2.623
N -0.859 0.756 2.738
C 1.671 -1.839 1.695
H -0.823 -2.450 -3.901
C 0.234 -1.410 1.986
C -1.917 2.671 -3.375
H 1.438 0.285 3.782
H 1.119 0.384 0.051
H 3.268 -0.971 2.929
H -1.473 2.931 -0.019
O -0.942 0.370 -0.053
C 1.584 0.408 2.707
H 0.626 -2.954 -0.800
H -0.479 -1.840 1.283
N 1.881 -2.004 0.254
H 2.872 -2.176 0.112
H -1.703 0.854 -4.493
H -0.052 -1.758 2.982
H 0.308 1.826 0.734
H -2.185 3.267 -4.236
O -0.771 -1.842 -1.567
C 0.244 0.128 2.020
O -1.001 -1.507 -3.889
H -0.814 -1.303 -0.760
C -1.648 1.318 -3.517
H 1.912 -2.770 2.212
C 0.269 0.742 0.632
C 2.550 -0.659 2.174
C -1.235 1.139 -1.170
C -1.298 0.517 -2.421
H 1.930 1.428 2.542

Structure: N[C@@]1(COc2ccccc2B(O)O)CC[C@H](NO)C1

36
C13H18N2S3
H -0.159 0.348 1.471
C 1.564 -3.243 2.203
S 1.355 -1.633 0.047
H -2.206 -3.569 2.521
C -1.220 3.171 -1.460
S -2.045 0.555 -1.565
H -3.277 2.545 -1.718
H -1.483 4.213 -1.265
H -2.656 2.316 -0.075
N -0.660 -2.725 1.463
H 2.628 -3.116 2.059
S 1.445 3.832 -1.160
C 1.063 -4.029 3.222
H -0.893 -1.809 -0.658
H -0.752 -4.772 4.135
C 0.657 -2.610 1.343
H 1.773 0.379 -2.248
C 1.224 1.312 -2.121
H 1.735 -4.533 3.901
H 3.147 2.222 -1.694
C 0.508 1.381 -0.776
C 2.196 2.491 -2.151
H -1.607 -0.302 1.116
H 2.384 2.846 -3.161
C 0.017 2.829 -0.634
N -0.979 0.458 0.880
C -1.128 -3.496 2.456
H 1.267 1.232 0.001
C -0.318 -4.165 3.356
H -0.175 3.053 0.414
H 0.159 -1.162 -1.929
C -0.100 -1.094 -0.874
H 0.498 1.385 -2.932
C -2.400 2.272 -1.132
C -0.573 0.323 -0.512
H -0.990 3.095 -2.523

Structure: N[C@@]1(CSc2ccccn2)SCC[C@@H]2SCC[C@@H]21

36
C13H18N2S3
N -1.689 2.344 -0.480
C 1.093 -2.571 -0.740
H -0.542 0.493 -0.673
S 0.194 -4.134 -1.017
C -2.842 3.026 -0.505
H -1.407 -4.120 0.786
C -1.775 5.066 0.106
H -2.181 -3.780 -0.768
H -3.899 4.875 -0.260
C 2.571 -2.791 -0.477
S 2.626 -0.500 1.093
H 2.692 -3.402 0.419
C -0.587 3.009 -0.159
H 0.350 4.871 0.395
C -1.314 -3.570 -0.148
S 0.980 2.189 -0.098
C 0.524 0.476 -0.448
H 0.583 -2.487 1.320
H -1.386 -1.519 -0.793
C -1.127 -2.078 0.107
C -2.942 4.377 -0.223
H 0.379 -0.557 2.698
H 3.216 -0.860 -1.215
N 0.114 -0.002 1.893
C -0.578 4.378 0.142
H -1.757 -1.723 0.920
C 3.278 -1.454 -0.301
H 4.334 -1.597 -0.075
C 0.812 -0.469 0.718
H -3.720 2.450 -0.767
H 3.023 -3.331 -1.312
H -1.803 6.122 0.333
C 0.357 -1.903 0.419
H 0.981 -1.963 -1.641
H 1.076 0.171 -1.333
H 0.367 0.961 2.084

Structure: N[C@@]1(CSc2ccccn2)SCC[C@H]2SCC[C@@H]21

36
C13H18N2S3
H -0.703 2.408 -0.344
H -1.213 0.879 1.524
C -3.052 1.778 0.791
C 3.696 -1.819 1.491
H 0.538 -1.576 3.586
C 1.449 -1.667 3.009
H -1.095 0.815 -4.424
H -3.117 0.501 -3.268
H -3.825 1.333 1.413
H -2.779 2.748 1.205
C 2.630 -0.961 1.184
H -2.166 -0.139 0.434
H 4.398 -3.294 2.872
H 1.061 1.147 0.865
C 3.594 -2.621 2.610
H 0.628 -1.387 -1.217
H 4.572 -1.840 0.859
S -3.711 1.981 -0.891
S 0.535 0.835 -2.744
C 2.445 -2.545 3.396
S 2.813 0.039 -0.257
C 0.132 0.550 -0.994
C -1.087 1.414 -0.593
H -2.381 -0.495 -2.018
H -0.872 -0.816 -3.791
H 1.636 2.055 -0.547
C -1.000 0.227 -3.512
C -2.240 0.395 -2.628
C -1.838 0.882 0.628
H -1.848 2.476 -2.315
C 1.339 1.070 -0.186
N -0.140 -0.868 -0.807
H -0.126 -1.077 0.188
C -2.123 1.607 -1.718
H 2.325 -3.151 4.281
N 1.525 -0.887 1.919

Structure: N[C@@]1(CSc2ccccn2)SCC[C@H]2SCC[C@H]21